## Dissociation curves (calculated, isolated molecules, molecules kept rigid in the shapes that they have in contact, zero with the same shapes far apart, ±0.4 kJ/mol)

### C#C (acetylene) and CS(C)(=O)=O (dimethyl sulfone), C···S

distance (Å)	interaction energy (kJ/mol)
3.36	-9
3.56	-18
3.76	-20
3.96	-19
4.16	-17
4.46	-13
4.76	-10
5.26	-6
5.76	-4
6.76	-2
7.76	-1
9.76	0

### CC[SiH2]OC and C1CCOC1 (tetrahydrofuran), O···C

distance (Å)	interaction energy (kJ/mol)
2.86	-9
3.06	-17
3.26	-19
3.46	-18
3.66	-16
3.96	-12
4.26	-9
4.76	-6
5.26	-4
6.26	-2
7.26	-1
9.26	0

### CS[C@@H](Cl)CO and CSC (dimethyl sulfide), H···S

distance (Å)	interaction energy (kJ/mol)
1.92	-14
2.12	-28
2.32	-31
2.52	-30
2.72	-26
3.02	-20
3.32	-15
3.82	-9
4.32	-6
5.32	-3
6.32	-1
8.32	0

### CS(C)=O (dimethyl sulfoxide) and O=C=O (carbon dioxide), O···C

distance (Å)	interaction energy (kJ/mol)
2.32	-8
2.52	-18
2.72	-20
2.92	-19
3.12	-17
3.42	-13
3.72	-9
4.22	-5
4.72	-3
5.72	-1
6.72	-1
8.72	0

### O=CC(=O)O and Br (hydrogen bromide), O···Br

distance (Å)	interaction energy (kJ/mol)
3.00	-8
3.20	-17
3.40	-19
3.60	-18
3.80	-16
4.10	-12
4.40	-8
4.90	-5
5.40	-2
6.40	-1
7.40	0
9.40	0

### C[SiH2]C and CBr (bromomethane), Si···Br

distance (Å)	interaction energy (kJ/mol)
3.68	-6
3.88	-10
4.08	-11
4.28	-11
4.48	-9
4.78	-7
5.08	-5
5.58	-3
6.08	-2
7.08	-1
8.08	0
10.08	0